**Calculated bond strengths (gas phase, 298.15 K, some bonds left out, machine-learned potential, ±0.5 kcal/mol)**

CC(=O)CN(C)C(=O)CS

bond: radicals formed, bond dissociation enthalpy (kcal/mol)
- C-C: [CH3] + CN(C[C]=O)C(=O)CS, 85.5
- C-C: C[C]=O + [CH2]N(C)C(=O)CS, 76.2
- C-N: [CH2]C(C)=O + C[N]C(=O)CS, 84.2
- C-N: CC(=O)C[N]C(=O)CS + [CH3], 88.9
- C-N: C[N]CC(C)=O + O=[C]CS, 91.7
- C-C: CC(=O)CN(C)[C]=O + [CH2]S, 79.7
- C-S: [CH2]C(=O)N(C)CC(C)=O + [SH], 70.7
- C-H: [CH2]C(=O)CN(C)C(=O)CS + [H], 96.8
- C-H: CC(=O)[CH]N(C)C(=O)CS + [H], 86.9
- C-H: [CH2]N(CC(C)=O)C(=O)CS + [H], 93.9
- C-H: CC(=O)CN(C)C(=O)[CH]S + [H], 84.6
- S-H: CC(=O)CN(C)C(=O)C[S] + [H], 87.6

CC(=O)N(CCc1ccccn1)c1[nH]ncc1Nc1nnon1

- C-C: [CH3] + O=[C]N(CCc1ccccn1)c1[nH]ncc1Nc1nnon1, 91.2
- C-N: C[C]=O + c1ccc(CC[N]c2[nH]ncc2Nc2nnon2)nc1, 75.4
- C-N: CC(=O)[N]c1[nH]ncc1Nc1nnon1 + [CH2]Cc1ccccn1, 72.5
- C-C: [CH2]N(C(C)=O)c1[nH]ncc1Nc1nnon1 + [CH2]c1ccccn1, 82.5
- C-C: [CH2]CN(C(C)=O)c1[nH]ncc1Nc1nnon1 + [c]1ccccn1, 108.4
- C-N: CC(=O)[N]CCc1ccccn1 + [c]1[nH]ncc1Nc1nnon1, 120.0
- C-N: CC(=O)N(CCc1ccccn1)c1[nH]ncc1[NH] + [c]1nnon1, 101.7
- C-H: [CH2]C(=O)N(CCc1ccccn1)c1[nH]ncc1Nc1nnon1 + [H], 99.3
- C-H: CC(=O)N([CH]Cc1ccccn1)c1[nH]ncc1Nc1nnon1 + [H], 96.3
- C-H: CC(=O)N(C[CH]c1ccccn1)c1[nH]ncc1Nc1nnon1 + [H], 92.2
- C-H: CC(=O)N(CCc1[c]cccn1)c1[nH]ncc1Nc1nnon1 + [H], 113.5
- C-H: CC(=O)N(CCc1c[c]ccn1)c1[nH]ncc1Nc1nnon1 + [H], 112.5
- C-H: CC(=O)N(CCc1cc[c]cn1)c1[nH]ncc1Nc1nnon1 + [H], 114.3
- C-H: CC(=O)N(CCc1ccc[c]n1)c1[nH]ncc1Nc1nnon1 + [H], 109.3
- N-H: CC(=O)N(CCc1ccccn1)C1=C(Nc2nnon2)C=N[N]1 + [H], 92.4
- C-H: CC(=O)N(CCc1ccccn1)c1[nH]n[c]c1Nc1nnon1 + [H], 118.3
- N-H: CC(=O)N(CCc1ccccn1)c1[nH]ncc1[N]c1nnon1 + [H], 84.0

C=Cc1csc(CC)n1

- C-C: [CH]=C + CCc1n[c]cs1, 119.6
- C-C: C=Cc1cs[c]n1 + [CH2]C, 103.3
- C-C: [CH2]c1nc(C=C)cs1 + [CH3], 77.1
- C-H: [CH]=Cc1csc(CC)n1 + [H], 112.5
- C-H: C=[C]c1csc(CC)n1 + [H], 110.3
- C-H: C=Cc1[c]sc(CC)n1 + [H], 118.4
- C-H: C=Cc1csc([CH]C)n1 + [H], 85.7
- C-H: [CH2]Cc1nc(C=C)cs1 + [H], 101.7

N#CN1CCC(Cl)CC1

- C-N: [C]#N + ClC1CC[N]CC1, 110.8
- C-Cl: N#CN1CC[CH]CC1 + [Cl], 85.4
- C-H: N#CN1[CH]CC(Cl)CC1 + [H], 95.3
- C-H: N#CN1C[CH]C(Cl)CC1 + [H], 99.9
- C-H: N#CN1CC[C](Cl)CC1 + [H], 97.3